## Computed conformers of C[Si](C)(C)/C(Cc1ccco1)=N/O (isolated molecules, atoms numbered as in the SMILES, hydrogens last, ±0.1 kcal/mol)

conformer  shape                                                                         ΔE (kcal/mol)
1          C1-Si2-C5-C6 -52°; Si2-C5-C6-C7 -41°; C5-C6-C7-C8 113°; C5-N12-O13-H28 -178°  0.00
2          C1-Si2-C5-C6 28°; Si2-C5-C6-C7 78°; C5-C6-C7-C8 92°; C5-N12-O13-H28 -178°     0.69
3          C1-Si2-C5-C6 48°; Si2-C5-C6-C7 -86°; C5-C6-C7-C8 -48°; C5-N12-O13-H28 177°    0.77
4          C1-Si2-C5-C6 56°; Si2-C5-C6-C7 98°; C5-C6-C7-C8 90°; C5-N12-O13-H28 -179°     0.87
5          C1-Si2-C5-C6 82°; Si2-C5-C6-C7 -85°; C5-C6-C7-C8 -23°; C5-N12-O13-H28 178°    1.17